Conformers, computed (isolated molecules, atoms numbered as in the SMILES, hydrogens last, ±0.4 kJ/mol)

**CC(=O)O/C=C/C=C/C=C\c1ccc(F)cc1**

conformer  shape                                                                                          energy above the lowest (kJ/mol)
1          C1-C2-O4-C5 179°; C2-O4-C5-C6 -180°; C5-C6-C7-C8 179°; C7-C8-C9-C10 175°; C9-C10-C11-C12 142°  0.00
2          C1-C2-O4-C5 -178°; C2-O4-C5-C6 -173°; C5-C6-C7-C8 31°; C7-C8-C9-C10 175°; C9-C10-C11-C12 -41°  12.56
3          C1-C2-O4-C5 -178°; C2-O4-C5-C6 16°; C5-C6-C7-C8 -180°; C7-C8-C9-C10 176°; C9-C10-C11-C12 142°  14.04
4          C1-C2-O4-C5 -178°; C2-O4-C5-C6 -177°; C5-C6-C7-C8 179°; C7-C8-C9-C10 36°; C9-C10-C11-C12 44°   16.62

**CC(=O)O/C=C/C=C\C=C\c1ccc(F)cc1**

conformer  shape                                                                                            energy above the lowest (kJ/mol)
1          C1-C2-O4-C5 180°; C2-O4-C5-C6 179°; C5-C6-C7-C8 -180°; C7-C8-C9-C10 -179°; C9-C10-C11-C12 5°     0.00
2          C1-C2-O4-C5 176°; C2-O4-C5-C6 152°; C5-C6-C7-C8 38°; C7-C8-C9-C10 -171°; C9-C10-C11-C12 165°     10.09
3          C1-C2-O4-C5 -180°; C2-O4-C5-C6 1°; C5-C6-C7-C8 -180°; C7-C8-C9-C10 180°; C9-C10-C11-C12 -2°      12.13
4          C1-C2-O4-C5 -180°; C2-O4-C5-C6 -177°; C5-C6-C7-C8 -174°; C7-C8-C9-C10 39°; C9-C10-C11-C12 -166°  13.82
5          C1-C2-O4-C5 -179°; C2-O4-C5-C6 -179°; C5-C6-C7-C8 -174°; C7-C8-C9-C10 39°; C9-C10-C11-C12 12°    13.85